Isomers, calculated (isolated molecules, 298.15 K)

C9H15NO2Si (±0.6 kcal/mol)

isomer	ΔH relative to the lowest isomer listed (kcal/mol)
COC[SiH2]OCc1ccc(N)cc1	31.5
Nc1ccc(COCOC[SiH3])cc1	62.2
Nc1ccc(CO[SiH2]CCO)cc1	16.9
CN(C)[SiH2]OCOc1ccccc1	13.3
CC#C/C=N\OC(=O)C[Si](C)(C)C	78.3
C[Si](C)(C)C[C@H](N=O)c1ccco1	77.6
CN(C)CO[SiH2]Oc1ccccc1	0.0
C[Si](C)(C)/C(O)=C/C(=O)CCC#N	20.5

C10H16FNO2S2 (±0.3 kcal/mol)

isomer	ΔH relative to the lowest isomer listed (kcal/mol)
CS[C@]1(F)CCSCCC[C@H]1C(=O)/C=N\O	4.7
CS[C@]1(F)CCSCCC[C@@H]1C(=O)/C=N\O	2.3
CS[C@]1(F)CCSCCC[C@H]1C(=O)/C=N/O	2.2
CS[C@]1(F)CCSCCC[C@@H]1C(=O)/C=N/O	0.0

C16H19N5O2S (±0.3 kcal/mol)

isomer	ΔH relative to the lowest isomer listed (kcal/mol)
CC(=O)[C@H]1C[C@H]([C@H](C)c2cn[nH]c2)[C@@H](CC(=O)c2cnnnc2)S1	1.7
CC(=O)[C@H]1C[C@@H]([C@@H](C)c2cn[nH]c2)[C@H](CC(=O)c2cnnnc2)S1	3.0
CC(=O)[C@H]1C[C@@H]([C@H](C)c2cn[nH]c2)[C@@H](CC(=O)c2cnnnc2)S1	1.1
CC(=O)[C@H]1C[C@H]([C@@H](C)c2cn[nH]c2)[C@@H](CC(=O)c2cnnnc2)S1	0.0

C13H16N6S (±0.3 kcal/mol)

isomer	ΔH relative to the lowest isomer listed (kcal/mol)
CC[C@H](C)c1cnc(/N=N/c2cc3c([nH]2)CCS3)nn1	0.0
CC[C@H](C)c1cnc(/N=N\c2cc3c([nH]2)CCS3)nn1	10.1

C11H18OS (±0.2 kcal/mol)

isomer	ΔH relative to the lowest isomer listed (kcal/mol)
C1CS[C@]23CCOC[C@H]2CC[C@H]3C1	2.0
C1CS[C@]23CCOC[C@@H]2CC[C@H]3C1	19.8
C1CS[C@]23CCOC[C@@H]2CC[C@@H]3C1	0.0
C1CS[C@]23CCOC[C@H]2CC[C@@H]3C1	0.7

C9H14O3 (±0.2 kcal/mol)

isomer	ΔH relative to the lowest isomer listed (kcal/mol)
O=C(O)[C@@H]1CC[C@@H]([C@H]2CO2)CC1	0.0
O=C(O)[C@@H]1CC[C@H]([C@H]2CO2)CC1	1.5

C11H16N2OS2 (±0.7 kcal/mol)

isomer	ΔH relative to the lowest isomer listed (kcal/mol)
CC[C@H]1S[C@H](CN)Sc2cccc(NO)c21	0.0
CC(C)(C)N1c2nocc2[C@H]2SCC[C@]21S	3.5

C5H8N4O3 (±0.5 kcal/mol)

isomer	ΔH relative to the lowest isomer listed (kcal/mol)
CCOCNC(=O)c1nnno1	28.0
CC(=O)NC[C@](N)(C#N)[N+](=O)[O-]	33.8
CC(=O)OCNC(=O)CN=[N+]=[N-]	0.0
CC(C)OC(=O)Oc1nnn[nH]1	0.3
CC(C)(C[N+](=O)[O-])c1nnon1	90.8
CC(=O)N[C@H](C)Oc1nnno1	14.3
CN(O)c1nc(CO)nn1C=O	23.9